Reaction enthalpies from bond strengths, computed (gas phase, 298.15 K, bond dissociation enthalpies in kJ/mol, ±2 kJ/mol):

C#CCC(C)N=O + CCl (chloromethane) -> CC (ethane) + C#CCC(Cl)N=O
Broken: C-C in C#CCC(C)N=O 255.1, C-Cl in CCl (chloromethane) 349.7
Formed: C-C in CC (ethane) 376.5, C-Cl in C#CCC(Cl)N=O 218.2
ΔH = 604.8 - 594.7 = 10.1 kJ/mol

C=CC(CN(C)C)N=O + ClCl (chlorine) -> C=CCl (vinyl chloride) + CN(C)CC(Cl)N=O
Broken: C-C in C=CC(CN(C)C)N=O 294.6, Cl-Cl in ClCl (chlorine) 242.0
Formed: C-Cl in C=CCl (vinyl chloride) 396.0, C-Cl in CN(C)CC(Cl)N=O 221.1
ΔH = 536.6 - 617.1 = -80.5 kJ/mol

C=CCCCN=O + ClCl (chlorine) -> O=NCCl + C=CCCCl
Broken: C-C in C=CCCCN=O 252.4, Cl-Cl in ClCl (chlorine) 242.0
Formed: C-Cl in O=NCCl 212.0, C-Cl in C=CCCCl 355.4
ΔH = 494.4 - 567.4 = -73.0 kJ/mol

CC#CC(C)N=O + BrBr (bromine) -> CC#CBr + CC(Br)N=O
Broken: C-C in CC#CC(C)N=O 383.0, Br-Br in BrBr (bromine) 192.5
Formed: C-Br in CC#CBr 399.8, C-Br in CC(Br)N=O 159.3
ΔH = 575.5 - 559.1 = 16.4 kJ/mol

CC#CCCN=O + Cl (hydrogen chloride) -> CC#CCC(Cl)N=O + [H][H] (hydrogen)
Broken: C-H in CC#CCCN=O 292.7, Cl-H in Cl (hydrogen chloride) 431.1
Formed: C-Cl in CC#CCC(Cl)N=O 219.8, H-H in [H][H] (hydrogen) 435.4
ΔH = 723.8 - 655.2 = 68.6 kJ/mol